Enthalpies of isomers, computed (isolated molecules, 298.15 K, machine-learned potential, ±0.3 kcal/mol)

C8H10N8O4S

isomer	relative enthalpy (kcal/mol)
Cn1nc(Sc2c[nH]c(NO/C=N/OC(=O)O)n2)nc1N	0.0
Cn1nc(Sc2c[nH]c(NO/C=N\OC(=O)O)n2)nc1N	4.5

C12H13FO

isomer	relative enthalpy (kcal/mol)
O[C@H](/C=C/c1ccc(F)cc1)C1CC1	0.0
O[C@H](/C=C\c1ccc(F)cc1)C1CC1	1.7

C12H21NO2

isomer	relative enthalpy (kcal/mol)
CN[C@]12CCCC[C@H]1CC[C@@H](C(=O)O)C2	1.1
CN[C@]12CCCC[C@@H]1CC[C@H](C(=O)O)C2	6.2
CN[C@]12CCCC[C@H]1CC[C@H](C(=O)O)C2	1.5
CN[C@]12CCCC[C@@H]1CC[C@@H](C(=O)O)C2	0.0

C4H7NOS

isomer	relative enthalpy (kcal/mol)
CC(=O)N/C=C\S	7.7
C/C=N/C(=O)CS	17.2
CO/N=C/C=C\S	65.4
N#CCCOCS	26.5
CSC1=NCCO1	20.4
CC(=O)NC(C)=S	0.0
O=CC/N=C/CS	32.1
CC[C@](O)(S)C#N	18.5